# Calculated effects of one substituent (isolated molecules, 298.15 K, machine-learned potential, ±0.03 eV)

## Bond dissociation enthalpy

substituent	molecule	product	bond dissociation enthalpy (eV)
isopropyl	CC(C)c1ccc2cc(C(C)C)oc2c1	CC(C)c1[c]cc2cc(C(C)C)oc2c1 + [H]	4.875
vinyl	C=Cc1ccc2cc(C(C)C)oc2c1	C=Cc1[c]cc2cc(C(C)C)oc2c1 + [H]	4.880
methyl	Cc1ccc2cc(C(C)C)oc2c1	Cc1[c]cc2cc(C(C)C)oc2c1 + [H]	4.900
ethynyl	C#Cc1ccc2cc(C(C)C)oc2c1	C#Cc1[c]cc2cc(C(C)C)oc2c1 + [H]	4.958
chloro	CC(C)c1cc2ccc(Cl)cc2o1	CC(C)c1cc2c[c]c(Cl)cc2o1 + [H]	4.978

substituent	molecule	product	bond dissociation enthalpy (eV)
H	O=C(NCS)c1ccccc1	O=C([N]CS)c1ccccc1 + [H]	4.597
mercapto	O=C(NCS)c1cccc(S)c1	O=C([N]CS)c1cccc(S)c1 + [H]	4.599
acetyl	CC(=O)c1cccc(C(=O)NCS)c1	CC(=O)c1cccc(C(=O)[N]CS)c1 + [H]	4.604
formyl	O=Cc1cccc(C(=O)NCS)c1	O=Cc1cccc(C(=O)[N]CS)c1 + [H]	4.608
acetamido	CC(=O)Nc1cccc(C(=O)NCS)c1	CC(=O)Nc1cccc(C(=O)[N]CS)c1 + [H]	4.618

## Hydrogenation of the C=O bond with [H][H]

substituent	molecule	product	reaction enthalpy (eV)
carbamoyl	[N-]=[N+]=NC(=O)CC(=O)CC(N)=O	[N-]=[N+]=NC(=O)CC(O)CC(N)=O	-0.850
acetamido	CC(=O)NCC(=O)CC(=O)N=[N+]=[N-]	CC(=O)NCC(O)CC(=O)N=[N+]=[N-]	-0.810
H	CC(=O)CC(=O)N=[N+]=[N-]	CC(O)CC(=O)N=[N+]=[N-]	-0.793
methoxy	COCC(=O)CC(=O)N=[N+]=[N-]	COCC(O)CC(=O)N=[N+]=[N-]	-0.777
isopropyl	CC(C)CC(=O)CC(=O)N=[N+]=[N-]	CC(C)CC(O)CC(=O)N=[N+]=[N-]	-0.733